Tautomers, calculated (isolated molecules, 298.15 K, ±0.3 kcal/mol)

tautomer A,tautomer B,ΔH (A to B) (kcal/mol),ΔG (A to B) (kcal/mol)
O=c1nns[nH]1,Oc1nnsn1,-9.4,-8.7